Heats of reaction (computed, isolated molecules, 298.15 K, ±0.7 kcal/mol):

| reaction | ΔH (kcal/mol) | ΔG (kcal/mol) |
| --- | --- | --- |
| O=NOCCCCc1ccccc1 + water, O -> OCCCCc1ccccc1 + O=NO | 6.1 | 4.5 |
| O=NOCCCCc1ccccc1 + chlorine, ClCl -> O=NOCCCCc1ccccc1Cl + hydrogen chloride, Cl | -29.7 | -29.0 |
| CP(C)C1C=CCC=C1 + water, O -> CP(C)C1C=CCC(O)C1 | -7.3 | 4.2 |
| CP(C)C1C=CCC=C1 + hydrogen chloride, Cl -> CP(C)C1C=CCC(Cl)C1 | -13.1 | -2.2 |
| Sc1cc(-c2ccccc2)ccn1 + nitric acid, O[N+](=O)[O-] -> O=[N+]([O-])c1ccc(-c2ccnc(S)c2)cc1 + water, O | -29.8 | -28.3 |
| Sc1cc(-c2ccccc2)ccn1 + chlorine, ClCl -> Sc1nccc(-c2ccccc2)c1Cl + hydrogen chloride, Cl | -26.8 | -25.9 |
| CCOC(=O)C(N)F + chlorine, ClCl -> CCOC(=O)C(N)(F)Cl + hydrogen chloride, Cl | -28.6 | -27.8 |
| CCOC(=O)C(N)F + methane, C -> ethane, CC + COC(=O)C(N)F | 5.7 | 4.8 |
| CS(=O)C=CC=CO + 1,3-butadiene, C=CC=C -> CS(=O)C1CC=CCC1C=CO | -35.5 | -20.7 |
| CS(=O)C=CC=CO + bromine, BrBr -> CS(=O)C=CC(Br)C(O)Br | -21.1 | -9.8 |
| FC(F)(F)CNCCc1ccccc1 + methane, C -> CC(F)(F)F + CNCCc1ccccc1 | 1.9 | -0.4 |
| FC(F)(F)CNCCc1ccccc1 + methane, C -> CCNCCc1ccccc1 + fluoroform, FC(F)F | 9.1 | 6.6 |
| ClCC1C=CC(c2ccc(Cl)cc2)C=C1 + hydrogen chloride, Cl -> ClCC1C=CC(c2ccc(Cl)cc2)CC1Cl | -14.7 | -3.6 |
| ClCC1C=CC(c2ccc(Cl)cc2)C=C1 -> C=C1C=CC(c2ccc(Cl)cc2)C=C1 + hydrogen chloride, Cl | 5.3 | -5.5 |
| CCCOc1cccc(S)c1 + nitric acid, O[N+](=O)[O-] -> CCCOc1cc(S)ccc1[N+](=O)[O-] + water, O | -25.7 | -24.1 |
| CCCOc1cccc(S)c1 + nitric acid, O[N+](=O)[O-] -> CCCOc1cc(S)cc([N+](=O)[O-])c1 + water, O | -30.4 | -28.9 |
| COc1cc(CCC=NO)c(CO)cn1 + nitric acid, O[N+](=O)[O-] -> COc1cc(CCC=NO)c(CO)c([N+](=O)[O-])n1 + water, O | -27.3 | -26.2 |
| COc1cc(CCC=NO)c(CO)cn1 + chlorine, ClCl -> COc1ncc(CO)c(CCC=NO)c1Cl + hydrogen chloride, Cl | -26.5 | -25.9 |
| CCc1scnc1F + methane, C -> ethane, CC + Cc1scnc1F | 2.7 | 1.6 |
| CCc1scnc1F + chlorine, ClCl -> Fc1ncsc1CCCl + hydrogen chloride, Cl | -28.1 | -27.2 |
| C1COC2SCNC2C1 + chlorine, ClCl -> ClC1NC2CCCOC2S1 + hydrogen chloride, Cl | -29.9 | -29.4 |
| C1COC2SCNC2C1 + hydrogen peroxide, OO -> O=S1CNC2CCCOC21 + water, O | -51.5 | -50.3 |
| CC(=O)N1CCC(C)C1 + chlorine, ClCl -> CC(=O)N1CCC(CCl)C1 + hydrogen chloride, Cl | -28.2 | -27.9 |
| CC(=O)N1CCC(C)C1 + chlorine, ClCl -> CC(=O)N1CC(C)C(Cl)C1 + hydrogen chloride, Cl | -30.3 | -29.5 |